Bond dissociation enthalpies of CC(CN)S(C)=O (computed, isolated molecules, 298.15 K, ±1.8 kJ/mol)

bond: radicals formed | bond dissociation enthalpy (kJ/mol)
- C-C: methyl radical, [CH3] + CS(=O)[CH]CN | 369.2
- C-C: C[CH]S(C)=O + [CH2]N | 338.9
- C-N: [CH2]C(C)S(C)=O + amino radical, [NH2] | 356.8
- C-S: C[CH]CN + C[S]=O | 228.0
- C-S: CC(CN)[S]=O + methyl radical, [CH3] | 227.7
- C-H: [CH2]C(CN)S(C)=O + hydrogen atom, [H] | 418.6
- C-H: C[C](CN)S(C)=O + hydrogen atom, [H] | 404.2
- C-H: CC([CH]N)S(C)=O + hydrogen atom, [H] | 370.9
- N-H: CC(C[NH])S(C)=O + hydrogen atom, [H] | 421.9
- C-H: [CH2]S(=O)C(C)CN + hydrogen atom, [H] | 423.6